Conformers, calculated (gas phase, atoms numbered as in the SMILES, hydrogens last, ±0.4 kJ/mol):

NC(=O)C/C(O)=C\C(=O)O

conformer: shape | ΔE (kJ/mol)
- 1: H11-N1-C2-O3 -175°; N1-C2-C4-C5 -135°; C2-C4-C5-O6 -45°; C4-C5-O6-H15 17°; C5-C7-C8-O9 -2°; hydrogen bond O6-H···O3 1.77 Å | 0.0
- 2: H11-N1-C2-O3 -7°; N1-C2-C4-C5 -103°; C2-C4-C5-O6 -73°; C4-C5-O6-H15 19°; C5-C7-C8-O9 -13°; hydrogen bond O6-H···O3 2.28 Å | 2.1
- 3: H11-N1-C2-O3 -176°; N1-C2-C4-C5 -87°; C2-C4-C5-O6 -87°; C4-C5-O6-H15 177°; C5-C7-C8-O9 -9°; hydrogen bond N1-H···O9 2.00 Å | 12.4
- 4: H11-N1-C2-O3 -1°; N1-C2-C4-C5 -134°; C2-C4-C5-O6 -46°; C4-C5-O6-H15 18°; C5-C7-C8-O9 179°; hydrogen bond O6-H···O3 1.77 Å | 13.6

FC(F)(F)O[C@H]1CCNc2cccnc21

- 1: F1-C2-O5-C6 -57°; C2-O5-C6-C7 103° | 0.0
- 2: F1-C2-O5-C6 -45°; C2-O5-C6-C7 170° | 3.2
- 3: F1-C2-O5-C6 62°; C2-O5-C6-C7 107° | 8.7

CC(=O)Nc1cncc([C@H](NO)c2ccnnc2)c1

- 1: C1-C2-N4-C5 -180°; C2-N4-C5-C6 163°; C8-C9-C10-N11 -154°; C9-C10-N11-O12 71°; C10-N11-O12-H28 -120° | 0.0
- 2: C1-C2-N4-C5 178°; C2-N4-C5-C6 2°; C8-C9-C10-N11 -110°; C9-C10-N11-O12 163°; C10-N11-O12-H28 125° | 1.7
- 3: C1-C2-N4-C5 -177°; C2-N4-C5-C6 1°; C8-C9-C10-N11 -116°; C9-C10-N11-O12 164°; C10-N11-O12-H28 123° | 1.8
- 4: C1-C2-N4-C5 178°; C2-N4-C5-C6 -177°; C8-C9-C10-N11 -124°; C9-C10-N11-O12 53°; C10-N11-O12-H28 126° | 3.9
- 5: C1-C2-N4-C5 177°; C2-N4-C5-C6 -153°; C8-C9-C10-N11 166°; C9-C10-N11-O12 -71°; C10-N11-O12-H28 117° | 4.5

CSc1cncc(/N=N/c2nncc(S(C)(=O)=O)n2)c1

- 1: C1-S2-C3-C4 -1°; C6-C7-N8-N9 179°; N8-N9-C10-N11 47°; C13-C14-S15-C16 143° | 0.0
- 2: C1-S2-C3-C4 2°; C6-C7-N8-N9 -178°; N8-N9-C10-N11 -46°; C13-C14-S15-C16 154° | 0.4
- 3: C1-S2-C3-C4 -2°; C6-C7-N8-N9 -9°; N8-N9-C10-N11 143°; C13-C14-S15-C16 -144° | 1.3
- 4: C1-S2-C3-C4 -2°; C6-C7-N8-N9 -4°; N8-N9-C10-N11 -147°; C13-C14-S15-C16 171° | 2.2
- 5: C1-S2-C3-C4 -1°; C6-C7-N8-N9 -3°; N8-N9-C10-N11 -148°; C13-C14-S15-C16 -156° | 2.3

CN[C@]1([N+](=O)[O-])[C@H](C#N)CC[C@]1(F)C[P@@](C)CS(C)(=O)=O

- 1: C1-N2-C3-N4 56°; N2-C3-N4-O5 44°; C11-C12-C14-P15 64°; C12-C14-P15-C16 94°; C14-P15-C17-S18 85° | 0.0
- 2: C1-N2-C3-N4 61°; N2-C3-N4-O5 -148°; C11-C12-C14-P15 171°; C12-C14-P15-C16 129°; C14-P15-C17-S18 70° | 2.1
- 3: C1-N2-C3-N4 59°; N2-C3-N4-O5 43°; C11-C12-C14-P15 63°; C12-C14-P15-C16 87°; C14-P15-C17-S18 172° | 4.3
- 4: C1-N2-C3-N4 57°; N2-C3-N4-O5 -136°; C11-C12-C14-P15 73°; C12-C14-P15-C16 179°; C14-P15-C17-S18 -54° | 11.1
- 5: C1-N2-C3-N4 46°; N2-C3-N4-O5 51°; C11-C12-C14-P15 -58°; C12-C14-P15-C16 94°; C14-P15-C17-S18 -63° | 20.0

CN[C@]1([N+](=O)[O-])[C@H](C#N)CC[C@@]1(F)C[P@](C)CS(C)(=O)=O

- 1: C1-N2-C3-N4 51°; N2-C3-N4-O5 -138°; C11-C12-C14-P15 -65°; C12-C14-P15-C16 -103°; C14-P15-C17-S18 -87° | 0.0
- 2: C1-N2-C3-N4 -50°; N2-C3-N4-O5 -95°; C11-C12-C14-P15 -71°; C12-C14-P15-C16 -100°; C14-P15-C17-S18 -84° | 4.0
- 3: C1-N2-C3-N4 57°; N2-C3-N4-O5 -146°; C11-C12-C14-P15 -175°; C12-C14-P15-C16 -140°; C14-P15-C17-S18 -65° | 5.3
- 4: C1-N2-C3-N4 -84°; N2-C3-N4-O5 32°; C11-C12-C14-P15 45°; C12-C14-P15-C16 -93°; C14-P15-C17-S18 -78° | 20.3
- 5: C1-N2-C3-N4 67°; N2-C3-N4-O5 28°; C11-C12-C14-P15 -66°; C12-C14-P15-C16 -89°; C14-P15-C17-S18 168° | 22.6